**Bonds broken and formed (computed, isolated molecules, 298.15 K, bond dissociation enthalpies in kJ/mol, machine-learned potential, ±2 kJ/mol)**

O=C(Cl)CC(=O)C(F)(F)F + water (O) → O=C(O)CC(=O)Cl + fluoroform (FC(F)F); broken C-C in O=C(Cl)CC(=O)C(F)(F)F 348, O-H in water (O) 496; formed C-O in O=C(O)CC(=O)Cl 457, C-H in fluoroform (FC(F)F) 446; ΔH 844 - 903 = -59 kJ/mol